Calculated tautomers (gas phase, 298.15 K, machine-learned potential, ±0.6 kcal/mol)

{"tautomer_a": "COC(=O)C1CCC(C(F)(F)F)CC1", "tautomer_b": "COC(O)=C1CCC(C(F)(F)F)CC1", "delta_h_a_to_b_kcal_per_mol": 27.6, "delta_g_a_to_b_kcal_per_mol": 27.2, "b_at_equilibrium": "<1"}
{"tautomer_a": "COC(=O)C1CCC(C2CC2)CC1", "tautomer_b": "COC(O)=C1CCC(C2CC2)CC1", "delta_h_a_to_b_kcal_per_mol": 28.0, "delta_g_a_to_b_kcal_per_mol": 27.5, "b_at_equilibrium": "<1"}
{"tautomer_a": "COC(=O)C1CCC(Cl)CC1", "tautomer_b": "COC(O)=C1CCC(Cl)CC1", "delta_h_a_to_b_kcal_per_mol": 27.6, "delta_g_a_to_b_kcal_per_mol": 27.2, "b_at_equilibrium": "<1"}
{"tautomer_a": "COC(=O)C1CCC(F)CC1", "tautomer_b": "COC(O)=C1CCC(F)CC1", "delta_h_a_to_b_kcal_per_mol": 27.6, "delta_g_a_to_b_kcal_per_mol": 27.2, "b_at_equilibrium": "<1"}
{"tautomer_a": "COC(=O)C1CCC(N(C)C)CC1", "tautomer_b": "COC(O)=C1CCC(N(C)C)CC1", "delta_h_a_to_b_kcal_per_mol": 28.0, "delta_g_a_to_b_kcal_per_mol": 27.5, "b_at_equilibrium": "<1"}
{"tautomer_a": "COC(=O)C1CCC(NC(C)=O)CC1", "tautomer_b": "COC(O)=C1CCC(N=C(C)O)CC1", "delta_h_a_to_b_kcal_per_mol": 40.7, "delta_g_a_to_b_kcal_per_mol": 40.7, "b_at_equilibrium": "<1"}
{"tautomer_a": "COC(=O)C1CCC(NC(C)=O)CC1", "tautomer_b": "COC(=O)C1CCC(N=C(C)O)CC1", "delta_h_a_to_b_kcal_per_mol": 13.4, "delta_g_a_to_b_kcal_per_mol": 14.2, "b_at_equilibrium": "<1"}
{"tautomer_a": "COC(=O)C1CCC(NC(C)=O)CC1", "tautomer_b": "COC(O)=C1CCC(NC(C)=O)CC1", "delta_h_a_to_b_kcal_per_mol": 27.7, "delta_g_a_to_b_kcal_per_mol": 27.2, "b_at_equilibrium": "<1"}
{"tautomer_a": "COC(=O)C1CCC(NC(C)=O)CC1", "tautomer_b": "C=C(O)NC1CCC(=C(O)OC)CC1", "delta_h_a_to_b_kcal_per_mol": 52.6, "delta_g_a_to_b_kcal_per_mol": 53.1, "b_at_equilibrium": "<1"}
{"tautomer_a": "COC(=O)C1CCC(c2ccccc2)CC1", "tautomer_b": "COC(O)=C1CCC(c2ccccc2)CC1", "delta_h_a_to_b_kcal_per_mol": 27.9, "delta_g_a_to_b_kcal_per_mol": 27.4, "b_at_equilibrium": "<1"}
{"tautomer_a": "COC1CCC(C=O)CC1", "tautomer_b": "COC1CCC(=CO)CC1", "delta_h_a_to_b_kcal_per_mol": 7.9, "delta_g_a_to_b_kcal_per_mol": 8.2, "b_at_equilibrium": "<1"}